**Conformers (computed, isolated molecules, atoms numbered as in the SMILES, hydrogens last, from a machine-learned potential, ±0.4 kJ/mol)**

C=Cc1c(O)ccc2nc(S(N)(=O)=O)[nH]c12:

conformer: shape | relative energy (kJ/mol)
- 1: C1-C2-C3-C4 152°; C3-C4-O5-H20 178°; N9-C10-S11-N12 41°; C10-S11-N12-H23 -65° | 0.0
- 2: C1-C2-C3-C4 -152°; C3-C4-O5-H20 -177°; N9-C10-S11-N12 43°; C10-S11-N12-H23 -65° | 0.5
- 3: C1-C2-C3-C4 45°; C3-C4-O5-H20 6°; N9-C10-S11-N12 -41°; C10-S11-N12-H23 -63° | 1.1
- 4: C1-C2-C3-C4 -152°; C3-C4-O5-H20 -178°; N9-C10-S11-N12 -1°; C10-S11-N12-H23 64° | 1.8
- 5: C1-C2-C3-C4 45°; C3-C4-O5-H20 5°; N9-C10-S11-N12 0°; C10-S11-N12-H23 65° | 3.1

C=Cc1c(O)cncc1CO[C@@H]1CCC[C@@H](P(C)C)C1:

- 1: C1-C2-C3-C4 47°; C3-C4-O5-H24 4°; C8-C9-C10-O11 114°; C9-C10-O11-C12 -65°; C10-O11-C12-C13 -85°; O11 on C12 equatorial; P17 on C16 axial | 0.0
- 2: C1-C2-C3-C4 -16°; C3-C4-O5-H24 -177°; C8-C9-C10-O11 -110°; C9-C10-O11-C12 -163°; C10-O11-C12-C13 -69°; O11 on C12 equatorial; P17 on C16 axial | 0.9
- 3: C1-C2-C3-C4 52°; C3-C4-O5-H24 2°; C8-C9-C10-O11 41°; C9-C10-O11-C12 59°; C10-O11-C12-C13 -178°; O11 on C12 equatorial; P17 on C16 axial | 1.0
- 4: C1-C2-C3-C4 140°; C3-C4-O5-H24 179°; C8-C9-C10-O11 40°; C9-C10-O11-C12 59°; C10-O11-C12-C13 178°; O11 on C12 equatorial; P17 on C16 axial | 10.3
- 5: C1-C2-C3-C4 47°; C3-C4-O5-H24 5°; C8-C9-C10-O11 110°; C9-C10-O11-C12 180°; C10-O11-C12-C13 -80° | 14.8

C=Cc1c(OC(F)(F)F)c(C(C)(C)CC=O)cc2cc(C)ccc12:

- 1: C1-C2-C3-C4 130°; C3-C4-O5-C6 -74°; C4-O5-C6-F7 -136°; C4-C10-C11-C12 -69°; C10-C11-C14-C15 55° | 0.0
- 2: C1-C2-C3-C4 59°; C3-C4-O5-C6 78°; C4-O5-C6-F7 44°; C4-C10-C11-C12 -171°; C10-C11-C14-C15 -47° | 3.0
- 3: C1-C2-C3-C4 130°; C3-C4-O5-C6 -72°; C4-O5-C6-F7 109°; C4-C10-C11-C12 171°; C10-C11-C14-C15 179° | 4.7
- 4: C1-C2-C3-C4 -130°; C3-C4-O5-C6 74°; C4-O5-C6-F7 133°; C4-C10-C11-C12 -169°; C10-C11-C14-C15 -178° | 5.3
- 5: C1-C2-C3-C4 62°; C3-C4-O5-C6 77°; C4-O5-C6-F7 40°; C4-C10-C11-C12 -175°; C10-C11-C14-C15 180° | 5.6

C=Cc1c(OC(F)(F)F)nc(C)c(C(=O)O)c1NC(=O)CF:

- 1: C1-C2-C3-C4 -116°; C3-C4-O5-C6 176°; C4-O5-C6-F7 -179°; C11-C13-C14-O15 149°; C13-C14-O16-H29 -180°; hydrogen bond N18-H···O15 1.96 Å | 0.0
- 2: C1-C2-C3-C4 26°; C3-C4-O5-C6 174°; C4-O5-C6-F7 -60°; C11-C13-C14-O15 147°; C13-C14-O16-H29 180°; hydrogen bond N18-H···O15 1.97 Å | 1.2
- 3: C1-C2-C3-C4 136°; C3-C4-O5-C6 -180°; C4-O5-C6-F7 62°; C11-C13-C14-O15 -42°; C13-C14-O16-H29 -180° | 4.4

C=Cc1c(OC)cn(/C=N\O)c1F:

- 1: C1-C2-C3-C4 0°; C3-C4-O5-C6 -180°; C7-N8-C9-N10 0°; C9-N10-O11-H22 180° | 0.0
- 2: C1-C2-C3-C4 180°; C3-C4-O5-C6 179°; C7-N8-C9-N10 0°; C9-N10-O11-H22 -180° | 2.7
- 3: C1-C2-C3-C4 8°; C3-C4-O5-C6 81°; C7-N8-C9-N10 2°; C9-N10-O11-H22 180° | 12.3
- 4: C1-C2-C3-C4 170°; C3-C4-O5-C6 -79°; C7-N8-C9-N10 1°; C9-N10-O11-H22 -180° | 15.3
- 5: C1-C2-C3-C4 -1°; C3-C4-O5-C6 180°; C7-N8-C9-N10 138°; C9-N10-O11-H22 -179° | 17.5

C=Cc1c(OCC)ccnc1C=O:

- 1: C1-C2-C3-C4 26°; C3-C4-O5-C6 174°; C4-O5-C6-C7 -176°; N10-C11-C12-O13 -174° | 0.0
- 2: C1-C2-C3-C4 -29°; C3-C4-O5-C6 -171°; C4-O5-C6-C7 75°; N10-C11-C12-O13 173° | 5.2
- 3: C1-C2-C3-C4 138°; C3-C4-O5-C6 -179°; C4-O5-C6-C7 -179°; N10-C11-C12-O13 -32° | 11.5
- 4: C1-C2-C3-C4 36°; C3-C4-O5-C6 80°; C4-O5-C6-C7 -174°; N10-C11-C12-O13 -175° | 11.7